Conformers (computed, gas phase, atoms numbered as in the SMILES, hydrogens last, machine-learned potential, ±0.1 kcal/mol):

CCO[C@H]1CNc2c(C[C@H](F)c3cnncn3)coc2C[C@H]1Br:

conformer: shape | ΔE (kcal/mol)
1: C1-C2-O3-C4 83°; C2-O3-C4-C5 89°; C7-C8-C9-C10 -63°; C8-C9-C10-F11 76°; C9-C10-C12-C13 95° | 0.00
2: C1-C2-O3-C4 -165°; C2-O3-C4-C5 174°; C7-C8-C9-C10 -76°; C8-C9-C10-F11 -72°; C9-C10-C12-C13 113° | 0.64
3: C1-C2-O3-C4 178°; C2-O3-C4-C5 84°; C7-C8-C9-C10 64°; C8-C9-C10-F11 171°; C9-C10-C12-C13 80° | 0.86
4: C1-C2-O3-C4 -180°; C2-O3-C4-C5 85°; C7-C8-C9-C10 -73°; C8-C9-C10-F11 -73°; C9-C10-C12-C13 112° | 1.01
5: C1-C2-O3-C4 -58°; C2-O3-C4-C5 179°; C7-C8-C9-C10 75°; C8-C9-C10-F11 -66°; C9-C10-C12-C13 115° | 1.49

CCO[C@H]1CNc2c(C[C@H](F)c3cnncn3)coc2C[C@@H]1Br:

1: C1-C2-O3-C4 -73°; C2-O3-C4-C5 116°; C7-C8-C9-C10 95°; C8-C9-C10-F11 66°; C9-C10-C12-C13 110° | 0.00
2: C1-C2-O3-C4 180°; C2-O3-C4-C5 103°; C7-C8-C9-C10 -74°; C8-C9-C10-F11 -73°; C9-C10-C12-C13 112° | 1.23
3: C1-C2-O3-C4 172°; C2-O3-C4-C5 60°; C7-C8-C9-C10 -144°; C8-C9-C10-F11 -65°; C9-C10-C12-C13 116° | 1.77
4: C1-C2-O3-C4 83°; C2-O3-C4-C5 90°; C7-C8-C9-C10 -87°; C8-C9-C10-F11 -179°; C9-C10-C12-C13 -107° | 2.36
5: C1-C2-O3-C4 -176°; C2-O3-C4-C5 101°; C7-C8-C9-C10 77°; C8-C9-C10-F11 -61°; C9-C10-C12-C13 -127° | 2.66

CCO[C@H]1CNc2c(C[C@@H](F)c3cnncn3)coc2C[C@H]1Br:

1: C1-C2-O3-C4 -178°; C2-O3-C4-C5 86°; C7-C8-C9-C10 -88°; C8-C9-C10-F11 -67°; C9-C10-C12-C13 -102° | 0.00
2: C1-C2-O3-C4 -167°; C2-O3-C4-C5 172°; C7-C8-C9-C10 74°; C8-C9-C10-F11 76°; C9-C10-C12-C13 -114° | 1.93
3: C1-C2-O3-C4 84°; C2-O3-C4-C5 93°; C7-C8-C9-C10 73°; C8-C9-C10-F11 -69°; C9-C10-C12-C13 -103° | 2.16
4: C1-C2-O3-C4 -160°; C2-O3-C4-C5 153°; C7-C8-C9-C10 -51°; C8-C9-C10-F11 -171°; C9-C10-C12-C13 126° | 2.30
5: C1-C2-O3-C4 -73°; C2-O3-C4-C5 111°; C7-C8-C9-C10 -76°; C8-C9-C10-F11 67°; C9-C10-C12-C13 -111° | 2.98

CC(=O)C/C=C/[C@H](O)S(C)(=O)=O:

1: C1-C2-C4-C5 -171°; C2-C4-C5-C6 -105°; C5-C6-C7-O8 12°; C6-C7-O8-H21 -172°; C6-C7-S9-C10 57° | 0.00
2: C1-C2-C4-C5 -81°; C2-C4-C5-C6 117°; C5-C6-C7-O8 3°; C6-C7-O8-H21 -174°; C6-C7-S9-C10 57° | 1.69
3: C1-C2-C4-C5 -83°; C2-C4-C5-C6 -13°; C5-C6-C7-O8 3°; C6-C7-O8-H21 -175°; C6-C7-S9-C10 57° | 2.67
4: C1-C2-C4-C5 -89°; C2-C4-C5-C6 113°; C5-C6-C7-O8 -6°; C6-C7-O8-H21 -65°; C6-C7-S9-C10 -170° | 2.69
5: C1-C2-C4-C5 171°; C2-C4-C5-C6 -131°; C5-C6-C7-O8 -130°; C6-C7-O8-H21 -62°; C6-C7-S9-C10 -174° | 2.87

CSCC(O)(O)C(C)=O:

1: C1-S2-C3-C4 77°; S2-C3-C4-O5 53°; C3-C4-O5-H15 -48°; C3-C4-O6-H16 -140°; C3-C4-C7-C8 -56°; hydrogen bond O6-H···O9 2.00 Å | 0.00
2: C1-S2-C3-C4 81°; S2-C3-C4-O5 -72°; C3-C4-O5-H15 133°; C3-C4-O6-H16 147°; C3-C4-C7-C8 51°; hydrogen bond O5-H···O9 1.92 Å | 0.51
3: C1-S2-C3-C4 82°; S2-C3-C4-O5 -75°; C3-C4-O5-H15 162°; C3-C4-O6-H16 -40°; C3-C4-C7-C8 -178° | 1.90
4: C1-S2-C3-C4 -154°; S2-C3-C4-O5 -66°; C3-C4-O5-H15 132°; C3-C4-O6-H16 141°; C3-C4-C7-C8 52°; hydrogen bond O5-H···O9 1.94 Å | 2.38
5: C1-S2-C3-C4 76°; S2-C3-C4-O5 -59°; C3-C4-O5-H15 -147°; C3-C4-O6-H16 -105°; C3-C4-C7-C8 -86°; hydrogen bond O6-H···O9 1.97 Å | 3.06

N#CCNC(=S)Nc1ccc([N+](=O)[O-])cc1:

1: C2-C3-N4-C5 -172°; C3-N4-C5-S6 4°; N4-C5-N7-C8 -4°; C5-N7-C8-C9 142°; C10-C11-N12-O13 1° | 0.00
2: C2-C3-N4-C5 79°; C3-N4-C5-S6 8°; N4-C5-N7-C8 -5°; C5-N7-C8-C9 142°; C10-C11-N12-O13 1° | 0.43
3: C2-C3-N4-C5 107°; C3-N4-C5-S6 12°; N4-C5-N7-C8 11°; C5-N7-C8-C9 -138°; C10-C11-N12-O13 179° | 0.45
4: C2-C3-N4-C5 -95°; C3-N4-C5-S6 -16°; N4-C5-N7-C8 -17°; C5-N7-C8-C9 -40°; C10-C11-N12-O13 4° | 0.46
5: C2-C3-N4-C5 177°; C3-N4-C5-S6 -4°; N4-C5-N7-C8 -180°; C5-N7-C8-C9 -141°; C10-C11-N12-O13 -1° | 1.89